## Reaction enthalpies from bond strengths, computed (gas phase, 298.15 K, bond dissociation enthalpies in kcal/mol, machine-learned potential, ±0.6 kcal/mol)

CC(C)c1cccc(NCC(C)(C)C)c1 + F → CC(C)c1cccc(F)c1 + CC(C)(C)CN; broken C-N in CC(C)c1cccc(NCC(C)(C)C)c1 99.2, F-H in F 136.3; formed C-F in CC(C)c1cccc(F)c1 126.6, N-H in CC(C)(C)CN 98.8; ΔH 235.5 - 225.4 = 10.1 kcal/mol

CC(C)c1cccc(NCC(N)=O)c1 + ClCl → CC(Cl)c1cccc(NCC(N)=O)c1 + CCl; broken C-C in CC(C)c1cccc(NCC(N)=O)c1 76.5, Cl-Cl in ClCl 57.8; formed C-Cl in CC(Cl)c1cccc(NCC(N)=O)c1 72.1, C-Cl in CCl 83.6; ΔH 134.3 - 155.7 = -21.4 kcal/mol

CC(C)c1cccc(NCCl)c1 + CCl → C + CC(C)(Cl)c1cccc(NCCl)c1; broken H-C in CC(C)c1cccc(NCCl)c1 87.0, C-Cl in CCl 83.6; formed H-C in C 104.7, C-Cl in CC(C)(Cl)c1cccc(NCCl)c1 73.1; ΔH 170.6 - 177.8 = -7.2 kcal/mol